## Electron affinities of radicals (computed, isolated molecules, 298.15 K, ±2 kJ/mol)

radical: anion; electron affinity (kJ/mol)
[O]Cc1ncon1: [O-]Cc1ncon1; 225
[O]Cc1ncno1: [O-]Cc1ncno1; 249
[O]Cc1ncnn1C(F)(F)F: [O-]Cc1ncnn1C(F)(F)F; 260
[O]Cc1nnccc1CCc1noc(C(O)c2csnn2)c1F: [O-]Cc1nnccc1CCc1noc(C(O)c2csnn2)c1F; 326
[O]C(c1csnn1)c1onc(CCc2ccnnc2CO)c1F: [O-]C(c1csnn1)c1onc(CCc2ccnnc2CO)c1F; 346